Computed reaction enthalpies from bond strengths (gas phase, 298.15 K, bond dissociation enthalpies in kJ/mol, from a machine-learned potential, ±1.9 kJ/mol)

C=CCC#CCC=C + hydrogen bromide, Br -> C=CCC#CCBr + ethylene, C=C
Broken: C-C in C=CCC#CCC=C 373.3, Br-H in hydrogen bromide, Br 364.7
Formed: C-Br in C=CCC#CCBr 239.6, C-H in ethylene, C=C 462.1
ΔH = 738.0 - 701.7 = 36.3 kJ/mol

C#CCCN=C + hydrogen chloride, Cl -> C#CC(Cl)CN=C + hydrogen, [H][H]
Broken: C-H in C#CCCN=C 376.9, Cl-H in hydrogen chloride, Cl 431.1
Formed: C-Cl in C#CC(Cl)CN=C 299.2, H-H in hydrogen, [H][H] 435.4
ΔH = 808.0 - 734.6 = 73.4 kJ/mol